**Conformers, computed (gas phase, atoms numbered as in the SMILES, hydrogens last, machine-learned potential, ±0.1 kcal/mol)**

O[C@@H](/C=C/Oc1ccccc1)CCl:

{"conformer": "1", "shape": "H14-O1-C2-C3 -175°; O1-C2-C3-C4 9°; C3-C4-O5-C6 155°; C4-O5-C6-C7 154°; O1-C2-C12-Cl13 62°", "energy_above_the_lowest_kcal_per_mol": 0.00}
{"conformer": "2", "shape": "H14-O1-C2-C3 -175°; O1-C2-C3-C4 2°; C3-C4-O5-C6 -154°; C4-O5-C6-C7 -155°; O1-C2-C12-Cl13 62°", "energy_above_the_lowest_kcal_per_mol": 0.13}
{"conformer": "3", "shape": "H14-O1-C2-C3 -172°; O1-C2-C3-C4 -126°; C3-C4-O5-C6 -153°; C4-O5-C6-C7 29°; O1-C2-C12-Cl13 60°", "energy_above_the_lowest_kcal_per_mol": 0.33}
{"conformer": "4", "shape": "H14-O1-C2-C3 45°; O1-C2-C3-C4 -120°; C3-C4-O5-C6 152°; C4-O5-C6-C7 152°; O1-C2-C12-Cl13 172°", "energy_above_the_lowest_kcal_per_mol": 0.95}
{"conformer": "5", "shape": "H14-O1-C2-C3 43°; O1-C2-C3-C4 -120°; C3-C4-O5-C6 4°; C4-O5-C6-C7 79°; O1-C2-C12-Cl13 172°", "energy_above_the_lowest_kcal_per_mol": 1.22}

O[C@@H](/C=C\Oc1ccccc1)CCl:

{"conformer": "1", "shape": "H14-O1-C2-C3 -175°; O1-C2-C3-C4 -157°; C3-C4-O5-C6 149°; C4-O5-C6-C7 152°; O1-C2-C12-Cl13 61°", "energy_above_the_lowest_kcal_per_mol": 0.00}
{"conformer": "2", "shape": "H14-O1-C2-C3 -176°; O1-C2-C3-C4 -166°; C3-C4-O5-C6 -153°; C4-O5-C6-C7 -153°; O1-C2-C12-Cl13 62°", "energy_above_the_lowest_kcal_per_mol": 0.33}
{"conformer": "3", "shape": "H14-O1-C2-C3 -73°; O1-C2-C3-C4 -150°; C3-C4-O5-C6 149°; C4-O5-C6-C7 151°; O1-C2-C12-Cl13 -62°", "energy_above_the_lowest_kcal_per_mol": 1.15}
{"conformer": "4", "shape": "H14-O1-C2-C3 51°; O1-C2-C3-C4 -119°; C3-C4-O5-C6 -146°; C4-O5-C6-C7 31°; O1-C2-C12-Cl13 173°", "energy_above_the_lowest_kcal_per_mol": 1.67}

O[C@@H](/C=C/Oc1ccccc1)OC(F)(F)F:

{"conformer": "1", "shape": "H17-O1-C2-C3 171°; O1-C2-C3-C4 -9°; C3-C4-O5-C6 -157°; C4-O5-C6-C7 31°; O1-C2-O12-C13 89°", "energy_above_the_lowest_kcal_per_mol": 0.00}
{"conformer": "2", "shape": "H17-O1-C2-C3 -47°; O1-C2-C3-C4 124°; C3-C4-O5-C6 -157°; C4-O5-C6-C7 31°; O1-C2-O12-C13 91°", "energy_above_the_lowest_kcal_per_mol": 0.17}
{"conformer": "3", "shape": "H17-O1-C2-C3 170°; O1-C2-C3-C4 134°; C3-C4-O5-C6 154°; C4-O5-C6-C7 152°; O1-C2-O12-C13 92°", "energy_above_the_lowest_kcal_per_mol": 0.52}
{"conformer": "4", "shape": "H17-O1-C2-C3 -55°; O1-C2-C3-C4 -16°; C3-C4-O5-C6 159°; C4-O5-C6-C7 151°; O1-C2-O12-C13 86°", "energy_above_the_lowest_kcal_per_mol": 0.77}

O[C@@H](/C=C/Oc1ccccc1)c1ccc(Cl)cc1:

{"conformer": "1", "shape": "H19-O1-C2-C3 47°; O1-C2-C3-C4 -118°; C3-C4-O5-C6 -155°; C4-O5-C6-C7 29°; O1-C2-C12-C13 -12°", "energy_above_the_lowest_kcal_per_mol": 0.00}
{"conformer": "2", "shape": "H19-O1-C2-C3 45°; O1-C2-C3-C4 -114°; C3-C4-O5-C6 1°; C4-O5-C6-C7 90°; O1-C2-C12-C13 155°", "energy_above_the_lowest_kcal_per_mol": 0.17}
{"conformer": "3", "shape": "H19-O1-C2-C3 44°; O1-C2-C3-C4 -118°; C3-C4-O5-C6 1°; C4-O5-C6-C7 -101°; O1-C2-C12-C13 151°", "energy_above_the_lowest_kcal_per_mol": 0.22}
{"conformer": "4", "shape": "H19-O1-C2-C3 176°; O1-C2-C3-C4 134°; C3-C4-O5-C6 156°; C4-O5-C6-C7 -27°; O1-C2-C12-C13 143°", "energy_above_the_lowest_kcal_per_mol": 0.28}
{"conformer": "5", "shape": "H19-O1-C2-C3 -34°; O1-C2-C3-C4 120°; C3-C4-O5-C6 157°; C4-O5-C6-C7 -26°; O1-C2-C12-C13 157°", "energy_above_the_lowest_kcal_per_mol": 0.74}

O[C@@H](/C=C\S)C(F)F:

{"conformer": "1", "shape": "H9-O1-C2-C3 -49°; O1-C2-C3-C4 -61°; C3-C4-S5-H13 17°; O1-C2-C6-F7 -66°", "energy_above_the_lowest_kcal_per_mol": 0.00}
{"conformer": "2", "shape": "H9-O1-C2-C3 180°; O1-C2-C3-C4 -146°; C3-C4-S5-H13 153°; O1-C2-C6-F7 58°", "energy_above_the_lowest_kcal_per_mol": 0.15}
{"conformer": "3", "shape": "H9-O1-C2-C3 179°; O1-C2-C3-C4 -148°; C3-C4-S5-H13 -20°; O1-C2-C6-F7 174°", "energy_above_the_lowest_kcal_per_mol": 0.59}
{"conformer": "4", "shape": "H9-O1-C2-C3 56°; O1-C2-C3-C4 -134°; C3-C4-S5-H13 155°; O1-C2-C6-F7 171°", "energy_above_the_lowest_kcal_per_mol": 1.33}
{"conformer": "5", "shape": "H9-O1-C2-C3 -59°; O1-C2-C3-C4 -141°; C3-C4-S5-H13 -30°; O1-C2-C6-F7 -67°", "energy_above_the_lowest_kcal_per_mol": 1.80}

O[C@@H](/C=C\S)CF:

{"conformer": "1", "shape": "H8-O1-C2-C3 -173°; O1-C2-C3-C4 -151°; C3-C4-S5-H12 164°; O1-C2-C6-F7 59°", "energy_above_the_lowest_kcal_per_mol": 0.00}
{"conformer": "2", "shape": "H8-O1-C2-C3 -56°; O1-C2-C3-C4 -62°; C3-C4-S5-H12 18°; O1-C2-C6-F7 -65°", "energy_above_the_lowest_kcal_per_mol": 0.44}
{"conformer": "3", "shape": "H8-O1-C2-C3 -174°; O1-C2-C3-C4 42°; C3-C4-S5-H12 -11°; O1-C2-C6-F7 57°", "energy_above_the_lowest_kcal_per_mol": 0.84}
{"conformer": "4", "shape": "H8-O1-C2-C3 -73°; O1-C2-C3-C4 -140°; C3-C4-S5-H12 156°; O1-C2-C6-F7 -61°", "energy_above_the_lowest_kcal_per_mol": 1.41}
{"conformer": "5", "shape": "H8-O1-C2-C3 48°; O1-C2-C3-C4 -124°; C3-C4-S5-H12 163°; O1-C2-C6-F7 -71°", "energy_above_the_lowest_kcal_per_mol": 1.98}